Calculated reaction enthalpies from bond strengths (gas phase, 298.15 K, bond dissociation enthalpies in kJ/mol, ±2 kJ/mol)

CC(=O)c1ccc2nc(Cl)[nH]c2c1 + [H][H] (hydrogen) -> Clc1nc2ccccc2[nH]1 + CC=O (acetaldehyde); broken C-C in CC(=O)c1ccc2nc(Cl)[nH]c2c1 414.9, H-H in [H][H] (hydrogen) 435.4; formed C-H in Clc1nc2ccccc2[nH]1 473.7, C-H in CC=O (acetaldehyde) 372.9; ΔH 850.3 - 846.6 = 3.7 kJ/mol

CC(=O)c1ccc2nc(F)[nH]c2c1 + N (ammonia) -> NF + CC(=O)c1ccc2nc[nH]c2c1; broken F-C in CC(=O)c1ccc2nc(F)[nH]c2c1 544.1, N-H in N (ammonia) 448.6; formed F-N in NF 291.8, C-H in CC(=O)c1ccc2nc[nH]c2c1 485.0; ΔH 992.7 - 776.8 = 215.9 kJ/mol

CC(=O)c1ccc2nc(N(C)C)[nH]c2c1 + Cl (hydrogen chloride) -> CC(=O)c1ccc2nc(N(C)CCl)[nH]c2c1 + [H][H] (hydrogen); broken C-H in CC(=O)c1ccc2nc(N(C)C)[nH]c2c1 386.3, Cl-H in Cl (hydrogen chloride) 431.1; formed C-Cl in CC(=O)c1ccc2nc(N(C)CCl)[nH]c2c1 331.0, H-H in [H][H] (hydrogen) 435.4; ΔH 817.4 - 766.4 = 51.0 kJ/mol

CC(=O)c1ccc2nc[nH]c2c1 + CCl (chloromethane) -> C (methane) + CC(=O)c1cc(Cl)c2nc[nH]c2c1; broken H-C in CC(=O)c1ccc2nc[nH]c2c1 480.1, C-Cl in CCl (chloromethane) 349.7; formed H-C in C (methane) 438.0, C-Cl in CC(=O)c1cc(Cl)c2nc[nH]c2c1 407.6; ΔH 829.8 - 845.6 = -15.8 kJ/mol